Reaction enthalpies from bond strengths, calculated (gas phase, 298.15 K, bond dissociation enthalpies in kcal/mol, ±0.5 kcal/mol)

C#Cc1cccc(F)c1 + hydrogen ([H][H]) → acetylene (C#C) + fluorobenzene (Fc1ccccc1); broken C-C in C#Cc1cccc(F)c1 139.4, H-H in hydrogen ([H][H]) 104.1; formed C-H in acetylene (C#C) 133.2, C-H in fluorobenzene (Fc1ccccc1) 112.9; ΔH 243.5 - 246.1 = -2.6 kcal/mol